A relaxed molecule, computed positions (Å). Atoms in the order of the SMILES, hydrogens last

**CP(C)CNC(=O)Cc1ccc(C#N)cc1**

{"atoms": ["C", "P", "C", "C", "N", "C", "O", "C", "C", "C", "C", "C", "C", "N", "C", "C", "H", "H", "H", "H", "H", "H", "H", "H", "H", "H", "H", "H", "H", "H", "H"],
 "positions": [[0.176, 3.193, 0.249], [1.63, 2.664, -0.744], [0.859, 1.288, -1.68], [2.555, 1.704, 0.548], [1.813, 0.679, 1.254], [1.867, -0.625, 0.887], [2.624, -1.05, 0.031], [0.86, -1.53, 1.582], [-0.377, -1.628, 0.727], [-1.578, -1.049, 1.133], [-2.699, -1.086, 0.314], [-2.62, -1.712, -0.929], [-3.773, -1.752, -1.782], [-4.705, -1.781, -2.47], [-1.423, -2.3, -1.345], [-0.312, -2.256, -0.52], [0.489, 3.881, 1.033], [-0.356, 2.348, 0.694], [-0.519, 3.725, -0.4], [0.271, 0.63, -1.039], [0.205, 1.709, -2.442], [1.633, 0.701, -2.173], [3.392, 1.21, 0.058], [2.961, 2.417, 1.267], [1.105, 0.957, 1.909], [0.604, -1.153, 2.572], [1.33, -2.505, 1.69], [-1.641, -0.566, 2.099], [-3.628, -0.638, 0.632], [-1.372, -2.782, -2.311], [0.625, -2.688, -0.845]]}

Bonds of each atom but hydrogen, with their lengths:
C1: P2 1.838, H17 1.089, H18 1.093, H19 1.090
P2: C1 1.838, C3 1.834, C4 1.856
C3: P2 1.834, H20 1.091, H21 1.089, H22 1.089
C4: P2 1.856, N5 1.449, H23 1.088, H24 1.091
N5: C4 1.449, C6 1.356, H25 1.004
C6: N5 1.356, O7 1.219, C8 1.522
O7: C6 1.219
C8: C6 1.522, C9 1.507, H26 1.090, H27 1.088
C9: C8 1.507, C10 1.394, C16 1.398
C10: C9 1.394, C11 1.389, H28 1.082
C11: C10 1.389, C12 1.394, H29 1.079
C12: C11 1.394, C13 1.435, C15 1.397
C13: C12 1.435, N14 1.159
N14: C13 1.159
C15: C12 1.397, C16 1.385, H30 1.081
C16: C9 1.398, C15 1.385, H31 1.082

Double bond: C6=O7
Triple bond: C13#N14
Aromatic bonds: C9:C10, C9:C16, C10:C11, C11:C12, C12:C15, C15:C16